Relaxed molecules, calculated positions (Å). Atoms in the order of the SMILES, hydrogens last

**CCCO/C=C/c1ccc(OC)cc1**

atom,x (Å),y (Å),z (Å)
C1,2.345,4.825,0.980
C2,3.066,3.516,1.264
C3,2.174,2.309,1.089
O4,1.785,2.244,-0.276
C5,0.936,1.247,-0.614
C6,0.431,0.300,0.188
C7,-0.498,-0.741,-0.267
C8,-0.641,-1.906,0.483
C9,-1.495,-2.937,0.093
C10,-2.233,-2.808,-1.078
O11,-3.094,-3.746,-1.558
C12,-3.232,-4.928,-0.796
C13,-2.115,-1.641,-1.838
C14,-1.269,-0.626,-1.434
H15,3.007,5.677,1.133
H16,1.986,4.852,-0.045
H17,1.487,4.945,1.642
H18,3.440,3.504,2.290
H19,3.931,3.408,0.608
H20,1.278,2.393,1.714
H21,2.696,1.388,1.360
H22,0.702,1.295,-1.667
H23,0.723,0.256,1.228
H24,-0.067,-2.021,1.393
H25,-1.570,-3.822,0.706
H26,-3.946,-5.547,-1.328
H27,-3.612,-4.710,0.203
H28,-2.281,-5.457,-0.713
H29,-2.710,-1.547,-2.735
H30,-1.223,0.278,-2.024

Double bond: C5=C6
Aromatic bonds: C7:C8, C7:C14, C8:C9, C9:C10, C10:C13, C13:C14

**C=C(C)/C(Cc1ccc(Cl)cc1)=N/C**

atom,x (Å),y (Å),z (Å)
C1,-1.596,-1.800,-0.921
C2,-0.740,-1.161,-1.730
C3,-0.203,-1.805,-2.973
C4,-0.257,0.205,-1.418
C5,-0.851,0.930,-0.232
C6,-0.250,0.520,1.095
C7,-1.002,0.638,2.263
C8,-0.468,0.304,3.502
C9,0.840,-0.158,3.569
Cl10,1.518,-0.581,5.105
C11,1.609,-0.291,2.421
C12,1.058,0.048,1.191
N13,0.656,0.681,-2.178
C14,1.192,2.006,-1.909
H15,-1.926,-2.803,-1.154
H16,-1.972,-1.362,-0.009
H17,-0.437,-1.203,-3.849
H18,-0.627,-2.799,-3.095
H19,0.882,-1.879,-2.930
H20,-1.927,0.759,-0.205
H21,-0.715,2.003,-0.367
H22,-2.022,0.997,2.207
H23,-1.054,0.396,4.403
H24,2.622,-0.658,2.492
H25,1.654,-0.070,0.295
H26,1.400,2.184,-0.852
H27,0.497,2.774,-2.257
H28,2.118,2.124,-2.466

Double bonds: C1=C2, C4=N13
Aromatic bonds: C6:C7, C6:C12, C7:C8, C8:C9, C9:C11, C11:C12

**C=C(C#CC)CO/C=C\C#N**

atom,x (Å),y (Å),z (Å)
C1,1.408,0.681,0.547
C2,0.105,0.379,0.557
C3,-0.632,0.156,1.762
C4,-1.318,-0.037,2.738
C5,-2.115,-0.258,3.940
C6,-0.720,0.261,-0.700
O7,0.051,0.400,-1.883
C8,0.730,-0.694,-2.253
C9,1.603,-0.682,-3.269
C10,1.894,0.502,-4.004
N11,2.150,1.456,-4.611
H12,1.959,0.761,1.472
H13,1.930,0.860,-0.381
H14,-2.542,-1.260,3.941
H15,-2.931,0.460,3.995
H16,-1.501,-0.147,4.831
H17,-1.249,-0.696,-0.707
H18,-1.463,1.055,-0.733
H19,0.535,-1.603,-1.695
H20,2.107,-1.593,-3.544

Double bonds: C1=C2, C8=C9
Triple bonds: C3#C4, C10#N11

**Fc1ccc(/C=N/CCc2ccccc2)cc1**

atom,x (Å),y (Å),z (Å)
F1,-5.185,-2.229,1.163
C2,-3.882,-1.905,1.143
C3,-3.026,-2.647,0.344
C4,-1.681,-2.313,0.325
C5,-1.204,-1.250,1.097
C6,0.216,-0.880,1.089
N7,1.079,-1.499,0.389
C8,2.436,-0.993,0.424
C9,2.775,-0.322,-0.913
C10,1.967,0.926,-1.130
C11,2.415,2.153,-0.637
C12,1.646,3.302,-0.778
C13,0.412,3.240,-1.416
C14,-0.046,2.025,-1.910
C15,0.727,0.877,-1.767
C16,-2.095,-0.526,1.887
C17,-3.447,-0.849,1.918
H18,-3.419,-3.464,-0.244
H19,-0.981,-2.868,-0.284
H20,0.494,-0.027,1.720
H21,2.585,-0.274,1.240
H22,3.108,-1.838,0.579
H23,3.839,-0.082,-0.916
H24,2.591,-1.037,-1.715
H25,3.376,2.205,-0.142
H26,2.012,4.245,-0.394
H27,-0.187,4.133,-1.528
H28,-1.005,1.967,-2.406
H29,0.363,-0.070,-2.143
H30,-1.729,0.300,2.482
H31,-4.152,-0.299,2.524

Double bond: C6=N7
Aromatic bonds: C2:C3, C2:C17, C3:C4, C4:C5, C5:C16, C10:C11, C10:C15, C11:C12, C12:C13, C13:C14, C14:C15, C16:C17

**C=C[C@@H](COC)N/C=C\C=O**

atom,x (Å),y (Å),z (Å)
C1,0.420,-3.096,0.111
C2,0.081,-1.887,-0.331
C3,0.723,-0.620,0.165
C4,1.416,0.137,-0.953
O5,0.431,0.533,-1.877
C6,0.970,1.324,-2.912
N7,-0.248,0.265,0.780
C8,-0.672,0.112,2.039
C9,-1.686,0.829,2.616
C10,-2.423,1.809,1.875
O11,-2.217,2.099,0.695
H12,1.192,-3.224,0.859
H13,-0.063,-3.987,-0.261
H14,-0.695,-1.762,-1.076
H15,1.476,-0.877,0.914
H16,1.925,1.017,-0.541
H17,2.160,-0.510,-1.432
H18,0.149,1.603,-3.565
H19,1.436,2.228,-2.510
H20,1.715,0.764,-3.484
H21,-0.779,0.914,0.205
H22,-0.144,-0.639,2.616
H23,-1.937,0.648,3.649
H24,-3.231,2.322,2.420

Double bonds: C1=C2, C8=C9, C10=O11

**COC/C=N\C[Si](C)(C)C**

atom,x (Å),y (Å),z (Å)
C1,-3.514,-2.502,-0.069
O2,-2.140,-2.743,0.129
C3,-1.354,-1.709,-0.410
C4,0.087,-2.053,-0.151
N5,1.110,-1.370,-0.471
C6,0.926,-0.086,-1.119
Si7,1.259,1.303,0.124
C8,1.022,2.935,-0.756
C9,0.054,1.166,1.546
C10,3.007,1.138,0.745
H11,-4.054,-3.339,0.365
H12,-3.753,-2.432,-1.134
H13,-3.827,-1.577,0.423
H14,-1.535,-1.608,-1.490
H15,-1.611,-0.747,0.053
H16,0.243,-3.000,0.361
H17,1.682,0.008,-1.902
H18,-0.054,0.050,-1.594
H19,-0.003,3.051,-1.111
H20,1.686,3.022,-1.617
H21,1.237,3.769,-0.087
H22,0.105,0.179,2.005
H23,0.284,1.904,2.317
H24,-0.972,1.339,1.220
H25,3.160,0.154,1.188
H26,3.725,1.252,-0.069
H27,3.230,1.894,1.499

Double bond: C4=N5